# Calculated geometry (gas phase, Å, at the energy minimum)

25
C9H13NOS
C -0.254 -2.369 0.252
H -1.217 -0.651 2.095
C -1.699 0.216 1.653
C 2.060 1.132 -0.756
H -1.858 -1.573 -0.414
H -0.454 -2.442 1.328
H -1.322 1.116 2.154
C -2.123 1.402 -0.382
H 0.246 2.237 -0.496
C 2.664 -0.117 -0.691
C -0.054 0.147 -0.097
N -1.446 0.261 0.214
S 2.927 2.595 -1.225
C 1.898 -1.225 -0.344
H 4.147 2.051 -1.228
H 0.340 -3.240 -0.019
C 0.704 1.259 -0.455
H -1.837 2.357 0.075
H 3.711 -0.235 -0.933
H -3.196 1.275 -0.243
O -1.459 -2.453 -0.482
H 2.364 -2.202 -0.330
C 0.543 -1.124 -0.052
H -1.911 1.441 -1.448
H -2.771 0.142 1.824

Structure: CN(C)c1cc(S)ccc1CO